Computed positions (Å) and forces (eV/Å, ±0.009), a distorted molecule. Atoms in the order of the SMILES, hydrogens last

# CS(=O)(=O)[C@H]1CC[C@H](O)CC1

Energy above the relaxed shape: 0.683 eV

atom,x (Å),y (Å),z (Å),Fx (eV/Å),Fy (eV/Å),Fz (eV/Å)
C1,-2.002,1.095,-2.452,-0.267,0.551,3.762
S2,-1.188,-0.409,-2.033,0.342,0.783,1.662
O3,-2.142,-1.328,-1.484,-0.148,-0.155,-0.338
O4,-0.359,-0.734,-3.138,0.418,-0.621,-0.954
C5,-0.090,0.057,-0.688,1.013,-0.080,0.306
C6,-0.814,0.581,0.556,0.696,-0.260,-0.018
C7,0.193,0.939,1.687,0.350,-3.588,-2.572
C8,1.073,-0.321,1.952,-1.937,1.134,3.016
O9,1.921,0.078,3.047,1.523,-2.049,-0.019
C10,1.793,-0.807,0.795,1.057,-0.024,-2.249
C11,0.841,-1.167,-0.342,-1.031,0.763,-0.946
H12,-2.571,0.858,-3.266,-1.543,-0.434,-2.219
H13,-1.282,1.858,-2.658,0.397,0.341,-0.182
H14,-2.679,1.396,-1.571,1.034,-0.428,-1.430
H15,0.576,0.829,-1.079,-0.133,0.131,-0.259
H16,-1.405,1.456,0.350,-0.318,0.293,-0.271
H17,-1.479,-0.227,0.834,-0.289,-0.037,0.515
H18,-0.331,1.171,2.537,-1.008,0.775,2.098
H19,0.837,1.699,1.364,0.830,1.359,-0.287
H20,0.411,-1.109,2.381,0.113,0.263,-0.574
H21,2.493,-0.734,3.251,-1.160,1.914,-0.311
H22,2.346,-1.729,1.004,0.303,0.353,0.210
H23,2.474,0.013,0.447,-0.202,-0.827,0.264
H24,0.172,-1.973,-0.056,0.051,-0.295,0.157
H25,1.354,-1.472,-1.274,-0.088,0.139,0.642